# Geometry of N#Cc1ccc([C@H](O)C(=O)CBr)cc1, C10H8BrNO2, calculated (gas phase, Å, at the energy minimum)

Rotational constants (GHz): 0.861, 0.272, 0.224

22
C10H8BrNO2
C 0.1527 0.4294 1.4443
C -1.4489 1.4830 -1.1892
H -1.5835 -0.6556 -1.4416
H -0.7231 3.2712 -0.0711
H 0.6222 1.6716 -1.6601
C 0.0105 1.6464 -0.7529
Br -0.9642 0.2168 -3.6773
N 1.7441 -3.8500 3.0192
C 1.1100 -1.7737 1.6017
C 0.4296 0.4529 0.0789
O 0.1434 2.8417 -0.0417
C 1.0588 -0.6379 -0.5176
H 1.8898 -2.5986 -0.2208
C -1.8665 0.2563 -1.9582
C 1.3978 -1.7527 0.2364
H 0.2823 -0.7009 3.2667
C 0.4902 -0.6784 2.2070
O -2.2571 2.3324 -0.8902
H -2.9312 0.2923 -2.1520
C 1.4621 -2.9214 2.3875
H 1.2900 -0.6150 -1.5746
H -0.3090 1.2903 1.9055